Distorted molecules: calculated positions (Å) and forces (eV/Å, ±0.009); atoms in the order of the SMILES, hydrogens last

# COc1ccc(/C=C/C(=O)CCO)cc1

Energy above the relaxed shape: 1.85 eV

C1: at (-4.47, -2.08, 3.25); force (-1.35, 1.39, -5.54)
O2: at (-3.91, -0.84, 2.85); force (-0.89, 2.10, 1.50)
C3: at (-2.81, -0.73, 2.10); force (-0.24, -2.75, -0.20)
C4: at (-2.25, -1.89, 1.56); force (2.15, 3.57, -0.90)
C5: at (-1.08, -1.68, 0.78); force (-2.04, 1.67, 0.91)
C6: at (-0.58, -0.45, 0.40); force (-1.33, 2.03, 2.74)
C7: at (0.64, -0.33, -0.35); force (1.11, 0.47, -1.02)
C8: at (1.27, 0.82, -0.79); force (0.05, -3.86, -0.31)
C9: at (2.48, 0.65, -1.74); force (-3.09, 0.55, 2.78)
O10: at (2.93, -0.43, -2.06); force (0.19, 0.40, -0.20)
C11: at (2.91, 1.99, -2.14); force (3.78, 0.69, -2.75)
C12: at (4.28, 1.79, -2.98); force (-2.27, 2.77, 0.03)
O13: at (4.05, 1.09, -4.13); force (-0.92, -3.32, -1.15)
C14: at (-1.22, 0.72, 1.09); force (2.74, -1.08, -2.85)
C15: at (-2.28, 0.55, 1.89); force (-0.93, 0.27, 0.19)
H16: at (-4.83, -2.49, 2.19); force (0.59, -0.23, 2.53)
H17: at (-5.32, -1.84, 3.82); force (-0.76, 0.15, 0.77)
H18: at (-3.76, -2.63, 3.72); force (1.76, -2.03, 1.32)
H19: at (-2.62, -2.83, 1.75); force (-0.62, -1.70, 0.37)
H20: at (-0.58, -2.50, 0.47); force (1.58, -2.73, -1.25)
H21: at (1.09, -1.31, -0.63); force (-0.18, 0.85, 0.02)
H22: at (0.85, 1.76, -0.55); force (0.06, 0.93, -0.07)
H23: at (3.18, 2.68, -1.36); force (-0.22, -0.25, 0.99)
H24: at (2.18, 2.55, -2.73); force (-0.02, -0.58, -0.12)
H25: at (5.02, 1.34, -2.36); force (0.74, -0.30, 0.66)
H26: at (4.60, 2.80, -3.37); force (0.03, -0.90, 0.88)
H27: at (3.72, 0.15, -3.90); force (0.88, 2.33, -0.25)
H28: at (-0.76, 1.70, 0.85); force (-0.77, -0.65, 0.51)
H29: at (-2.82, 1.39, 2.29); force (-0.04, 0.21, 0.38)

# CNC(=O)CC=O

Energy above the relaxed shape: 1.01 eV

C1: at (-0.89, -1.64, 1.18); force (3.62, 0.73, 5.72)
N2: at (-0.03, -0.66, 0.50); force (-2.93, -1.06, 0.28)
C3: at (-0.69, 0.31, -0.16); force (0.45, -0.96, 0.25)
O4: at (-1.89, 0.42, -0.16); force (-1.09, 0.06, 0.08)
C5: at (0.13, 1.26, -0.91); force (1.01, -0.02, -3.53)
C6: at (1.63, 1.12, -0.98); force (-2.22, 2.53, -0.97)
O7: at (2.30, 0.29, -0.51); force (2.14, -3.37, 1.94)
H8: at (-0.23, -2.33, 1.93); force (-1.14, 1.37, -2.28)
H9: at (-1.51, -1.17, 1.97); force (0.35, 0.47, -0.58)
H10: at (-1.59, -2.22, 0.73); force (-1.49, -1.70, -2.69)
H11: at (0.94, -0.72, 0.47); force (1.17, -0.25, -0.08)
H12: at (-0.15, 1.24, -2.06); force (0.23, -0.19, 2.19)
H13: at (-0.15, 2.24, -0.64); force (-0.15, 1.34, 0.42)
H14: at (2.15, 1.88, -1.54); force (0.03, 1.04, -0.74)